**Computed bond dissociation enthalpies (gas phase, 298.15 K, ±0.02 eV)**

O=C1NC(O)C1C(F)F:

bond: radicals formed; bond dissociation enthalpy (eV)
C-O: O=C1N[CH]C1C(F)F + [OH]; 4.297
C-C: O=C1[CH]C(O)N1 + F[CH]F; 4.077
C-F: O=C1NC(O)C1[CH]F + [F]; 5.135
N-H: O=C1[N]C(O)C1C(F)F + [H]; 4.846
C-H: O=C1N[C](O)C1C(F)F + [H]; 4.268
O-H: [O]C1NC(=O)C1C(F)F + [H]; 4.607
C-H: O=C1NC(O)[C]1C(F)F + [H]; 4.433
C-H: O=C1NC(O)C1[C](F)F + [H]; 4.396

O=C1NC(O)C1c1ccncc1:

C-O: O=C1N[CH]C1c1ccncc1 + [OH]; 4.323
C-C: O=C1[CH]C(O)N1 + [c]1ccncc1; 4.487
N-H: O=C1[N]C(O)C1c1ccncc1 + [H]; 4.820
C-H: O=C1N[C](O)C1c1ccncc1 + [H]; 4.288
O-H: [O]C1NC(=O)C1c1ccncc1 + [H]; 4.582
C-H: O=C1NC(O)[C]1c1ccncc1 + [H]; 3.820
C-H: O=C1NC(O)C1c1[c]cncc1 + [H]; 4.913
C-H: O=C1NC(O)C1c1c[c]ncc1 + [H]; 4.664